## Computed bonds broken and formed (isolated molecules, 298.15 K, bond dissociation enthalpies in kJ/mol, ±2 kJ/mol)

NC(=O)CC(O)=CBr + N -> NN + O=CCC(O)=CBr
Broken: N-C in NC(=O)CC(O)=CBr 423, N-H in N 449
Formed: N-N in NN 274, C-H in O=CCC(O)=CBr 377
ΔH = 872 - 651 = 221 kJ/mol

C#Cc1cccc(NC(=O)CC(=O)OC)c1 + OO -> C#Cc1cccc(NC(=O)CO)c1 + COC(=O)O
Broken: C-C in C#Cc1cccc(NC(=O)CC(=O)OC)c1 380, O-O in OO 210
Formed: C-O in C#Cc1cccc(NC(=O)CO)c1 382, C-O in COC(=O)O 468
ΔH = 590 - 850 = -260 kJ/mol